Bonds broken and formed (calculated, gas phase, 298.15 K, bond dissociation enthalpies in kJ/mol, from a machine-learned potential, ±2 kJ/mol)

CCOC1CCSCC1 + hydrogen ([H][H]) → OC1CCSCC1 + ethane (CC)
Broken: O-C in CCOC1CCSCC1 361, H-H in hydrogen ([H][H]) 435
Formed: O-H in OC1CCSCC1 445, C-H in ethane (CC) 423
ΔH = 796 - 868 = -72 kJ/mol

NCN1CCN(CO)CC1 + chloromethane (CCl) → CN1CCN(CO)CC1 + NCCl
Broken: N-C in NCN1CCN(CO)CC1 323, C-Cl in chloromethane (CCl) 350
Formed: N-C in CN1CCN(CO)CC1 339, C-Cl in NCCl 343
ΔH = 673 - 682 = -9 kJ/mol